Computed reaction energies (isolated molecules, 298.15 K, ±0.03 eV):

| reaction | type | reaction enthalpy (eV) | Gibbs energy of reaction (eV) | log10 K |
| --- | --- | --- | --- | --- |
| COC(=O)C(N)C(=O)OCC(N)=O + methane, C -> CC(N)C(=O)OCC(N)=O + methyl formate, COC=O | exchange of groups with methane | 0.313 | 0.224 | -3.8 |
| COC(=O)C(N)C(=O)OCC(N)=O + chlorine, ClCl -> COC(=O)C(N)(Cl)C(=O)OCC(N)=O + hydrogen chloride, Cl | chlorination of a saturated carbon | -1.227 | -1.176 | 19.9 |
| COC(=O)C(N)C(=O)OCC(N)=O + water, O -> COC(=O)C(N)C(=O)O + NC(=O)CO | hydrolysis of the C(=O)-O bond | 0.127 | 0.032 | -0.5 |
| COC(=O)C(N)C(=O)OCC(N)=O + water, O -> COC(=O)C(N)C(=O)OCC(=O)O + ammonia, N | hydrolysis of the C(=O)-N bond | 0.180 | 0.175 | -3.0 |
| COC(=O)C(N)C(=O)OCC(N)=O + water, O -> methanol, CO + NC(=O)COC(=O)C(N)C(=O)O | hydrolysis of the C(=O)-O bond | 0.097 | 0.078 | -1.3 |
| COC(=O)C(N)C(=O)OCC(N)=O + chlorine, ClCl -> NC(=O)COC(=O)C(N)C(=O)OCCl + hydrogen chloride, Cl | chlorination of a saturated carbon | -1.183 | -1.134 | 19.2 |
| COC(=O)C(N)C(=O)OCC(N)=O + methane, C -> CC(=O)OCC(N)=O + COC(=O)CN | exchange of groups with methane | 0.116 | -0.078 | 1.3 |
| O=CCC=NCc1ccccc1 + hydrogen cyanide, C#N -> N#CC(O)CC=NCc1ccccc1 | addition of hydrogen cyanide to the carbonyl group | -0.772 | -0.248 | 4.2 |
| O=CCC=NCc1ccccc1 + water, O -> OC(O)CC=NCc1ccccc1 | hydration of the carbonyl group | -0.470 | 0.059 | -1.0 |
| O=CCC=NCc1ccccc1 + hydrogen peroxide, OO -> O=C(O)CC=NCc1ccccc1 + water, O | oxidation of the C(=O)-H group with hydrogen peroxide | -3.881 | -3.804 | 64.3 |
| O=CCC=NCc1ccccc1 + methane, C -> C=NCc1ccccc1 + propanal, CCC=O | exchange of groups with methane | 0.299 | 0.191 | -3.2 |
| O=CCC=NCc1ccccc1 + chlorine, ClCl -> O=CC(Cl)C=NCc1ccccc1 + hydrogen chloride, Cl | chlorination of a saturated carbon | -1.093 | -1.078 | 18.2 |
| O=CCC=NCc1ccccc1 + hydrogen, [H][H] -> O=CCCNCc1ccccc1 | hydrogenation of the C=N bond | -0.990 | -0.599 | 10.1 |
| O=CCC=NCc1ccccc1 + methylamine, CN -> CN=CCC=NCc1ccccc1 + water, O | imine formation with methylamine | -0.216 | -0.163 | 2.8 |
| O=CCC=NCc1ccccc1 + hydroxylamine, NO -> ON=CCC=NCc1ccccc1 + water, O | oxime formation | -0.558 | -0.501 | 8.5 |
| ClC(Cl)c1cccs1 + nitric acid, O[N+](=O)[O-] -> O=[N+]([O-])c1ccsc1C(Cl)Cl + water, O | nitration of the aromatic ring with nitric acid | -1.161 | -1.085 | 18.3 |
| ClC(Cl)c1cccs1 + nitric acid, O[N+](=O)[O-] -> O=[N+]([O-])c1csc(C(Cl)Cl)c1 + water, O | nitration of the aromatic ring with nitric acid | -1.208 | -1.146 | 19.4 |
| ClC(Cl)c1cccs1 + chlorine, ClCl -> ClC(Cl)(Cl)c1cccs1 + hydrogen chloride, Cl | chlorination of a saturated carbon | -0.955 | -0.912 | 15.4 |
| ClC(Cl)c1cccs1 + chlorine, ClCl -> Clc1ccc(C(Cl)Cl)s1 + hydrogen chloride, Cl | chlorination of the aromatic ring | -1.087 | -1.071 | 18.1 |
| ClC(Cl)c1cccs1 + water, O -> OC(Cl)c1cccs1 + hydrogen chloride, Cl | exchange of chlorine for hydroxyl | -0.068 | -0.038 | 0.6 |
| ClC(Cl)c1cccs1 + methane, C -> 2-methylthiophene, Cc1cccs1 + dichloromethane, ClCCl | exchange of groups with methane | 0.122 | 0.026 | -0.4 |
| ClC(Cl)c1cccs1 + chlorine, ClCl -> Clc1ccsc1C(Cl)Cl + hydrogen chloride, Cl | chlorination of the aromatic ring | -1.199 | -1.172 | 19.8 |
| N#Cc1cscc1C=O + water, O -> NC(=O)c1cscc1C=O | addition of water to the C≡N bond | -0.936 | -0.415 | 7.0 |
| N#Cc1cscc1C=O + methane, C -> hydrogen cyanide, C#N + Cc1cscc1C=O | exchange of groups with methane | 0.249 | 0.234 | -4.0 |
| N#Cc1cscc1C=O + hydroxylamine, NO -> N#Cc1cscc1C=NO + water, O | oxime formation | -0.605 | -0.532 | 9.0 |
| N#Cc1cscc1C=O + chlorine, ClCl -> N#Cc1c(C=O)csc1Cl + hydrogen chloride, Cl | chlorination of the aromatic ring | -1.030 | -1.014 | 17.1 |
| N#Cc1cscc1C=O + hydrogen cyanide, C#N -> N#Cc1cscc1C(O)C#N | addition of hydrogen cyanide to the carbonyl group | -0.400 | 0.082 | -1.4 |
| N#Cc1cscc1C=O + hydrogen peroxide, OO -> N#Cc1cscc1C(=O)O + water, O | oxidation of the C(=O)-H group with hydrogen peroxide | -3.744 | -3.679 | 62.2 |
| N#Cc1cscc1C=O + hydrogen, [H][H] -> N#Cc1cscc1CO | hydrogenation of the C=O bond | -0.723 | -0.367 | 6.2 |
| N#Cc1cscc1C=O + chlorine, ClCl -> N#Cc1csc(Cl)c1C=O + hydrogen chloride, Cl | chlorination of the aromatic ring | -0.968 | -0.951 | 16.1 |
| O=C1OC(S)CC1F + chlorine, ClCl -> O=C1OC(S)CC1(F)Cl + hydrogen chloride, Cl | chlorination of a saturated carbon | -1.241 | -1.208 | 20.4 |
| O=C1OC(S)CC1F + chlorine, ClCl -> O=C1OC(S)(Cl)CC1F + hydrogen chloride, Cl | chlorination of a saturated carbon | -1.197 | -1.168 | 19.7 |
| CCCNC(=O)OCCO + chlorine, ClCl -> CC(Cl)CNC(=O)OCCO + hydrogen chloride, Cl | chlorination of a saturated carbon | -1.395 | -1.357 | 22.9 |
| CCCNC(=O)OCCO -> C=COC(=O)NCCC + water, O | loss of water | 0.404 | -0.120 | 2.0 |
| CCCNC(=O)OCCO + water, O -> CCCN + O=C(O)OCCO | hydrolysis of the C(=O)-N bond | 0.445 | 0.357 | -6.0 |
| CCCNC(=O)OCCO + water, O -> CCCNC(=O)O + ethylene glycol, OCCO | hydrolysis of the C(=O)-O bond | 0.178 | 0.074 | -1.2 |
| CCCNC(=O)OCCO -> CCCNC(=O)OCC=O + hydrogen, [H][H] | loss of hydrogen from the alcohol | 0.892 | 0.505 | -8.5 |
| CCCNC(=O)OCCO + chlorine, ClCl -> CCCNC(=O)OC(Cl)CO + hydrogen chloride, Cl | chlorination of a saturated carbon | -1.311 | -1.289 | 21.8 |
| CCCNC(=O)OCCO + methane, C -> propane, CCC + CNC(=O)OCCO | exchange of groups with methane | 0.217 | 0.103 | -1.7 |
| NCC(=O)NCc1ccncc1 + water, O -> glycine, NCC(=O)O + NCc1ccncc1 | hydrolysis of the C(=O)-N bond | 0.331 | 0.228 | -3.9 |
| NCC(=O)NCc1ccncc1 + chlorine, ClCl -> NCC(=O)NC(Cl)c1ccncc1 + hydrogen chloride, Cl | chlorination of a saturated carbon | -1.264 | -1.246 | 21.1 |
| NCC(=O)NCc1ccncc1 + chlorine, ClCl -> NC(Cl)C(=O)NCc1ccncc1 + hydrogen chloride, Cl | chlorination of a saturated carbon | -1.364 | -1.328 | 22.5 |
| NCC(=O)NCc1ccncc1 + chlorine, ClCl -> NCC(=O)NCc1ccnc(Cl)c1 + hydrogen chloride, Cl | chlorination of the aromatic ring | -1.350 | -1.318 | 22.3 |
| NCC(=O)NCc1ccncc1 + methane, C -> CC(=O)NCc1ccncc1 + methylamine, CN | exchange of groups with methane | 0.280 | 0.153 | -2.6 |
| NCC(=O)NCc1ccncc1 + methane, C -> CNC(=O)CN + Cc1ccncc1 | exchange of groups with methane | 0.159 | -0.010 | 0.2 |
| NCC(=O)NCc1ccncc1 + chlorine, ClCl -> NCC(=O)NCc1ccncc1Cl + hydrogen chloride, Cl | chlorination of the aromatic ring | -1.285 | -1.251 | 21.2 |
| NCC(=O)NCc1ccncc1 + nitric acid, O[N+](=O)[O-] -> NCC(=O)NCc1ccncc1[N+](=O)[O-] + water, O | nitration of the aromatic ring with nitric acid | -1.228 | -1.147 | 19.4 |
| C#CCCC(=O)N=Cc1ccc(F)cc1 + chlorine, ClCl -> C#CCCC(=O)N=Cc1ccc(F)c(Cl)c1 + hydrogen chloride, Cl | chlorination of the aromatic ring | -1.119 | -1.113 | 18.8 |
| C#CCCC(=O)N=Cc1ccc(F)cc1 + nitric acid, O[N+](=O)[O-] -> C#CCCC(=O)N=Cc1ccc(F)c([N+](=O)[O-])c1 + water, O | nitration of the aromatic ring with nitric acid | -0.964 | -0.912 | 15.4 |
| C#CCCC(=O)N=Cc1ccc(F)cc1 + hydrogen, [H][H] -> C#CCCC(=O)NCc1ccc(F)cc1 | hydrogenation of the C=N bond | -1.308 | -0.910 | 15.4 |
| C#CCCC(=O)N=Cc1ccc(F)cc1 + chlorine, ClCl -> C#CCCC(=O)N=Cc1ccc(F)cc1Cl + hydrogen chloride, Cl | chlorination of the aromatic ring | -1.165 | -1.134 | 19.2 |
| C#CCCC(=O)N=Cc1ccc(F)cc1 + methane, C -> ethylacetylene, C#CCC + CC(=O)N=Cc1ccc(F)cc1 | exchange of groups with methane | 0.105 | -0.021 | 0.4 |
| C#CCCC(=O)N=Cc1ccc(F)cc1 + methane, C -> propyne, C#CC + CCC(=O)N=Cc1ccc(F)cc1 | exchange of groups with methane | 0.092 | 0.011 | -0.2 |
| C#CCCC(=O)N=Cc1ccc(F)cc1 + hydrogen, [H][H] -> C=CCCC(=O)N=Cc1ccc(F)cc1 | hydrogenation of the C#C bond to C=C | -1.752 | -1.368 | 23.1 |
| C#CCCC(=O)N=Cc1ccc(F)cc1 + nitric acid, O[N+](=O)[O-] -> C#CCCC(=O)N=Cc1ccc(F)cc1[N+](=O)[O-] + water, O | nitration of the aromatic ring with nitric acid | -1.030 | -0.975 | 16.5 |